## Calculated isomers (isolated molecules, 298.15 K, ±0.2 kcal/mol)

### C11H21ClOSSi

| isomer | relative enthalpy (kcal/mol) |
| --- | --- |
| C[Si](C)(C)[C@H]1[C@@H]2SCCC[C@H]2OC[C@H]1Cl | 0.0 |
| C[Si](C)(C)[C@H]1[C@H]2SCCC[C@@H]2OC[C@@H]1Cl | 2.8 |
| C[Si](C)(C)[C@H]1[C@H]2SCCC[C@H]2OC[C@H]1Cl | 5.7 |
| C[Si](C)(C)[C@H]1[C@H]2SCCC[C@@H]2OC[C@H]1Cl | 8.5 |

### C8H10O3

| isomer | relative enthalpy (kcal/mol) |
| --- | --- |
| CC(=O)O[C@H]1C=C([C@@H]2CO2)C1 | 0.0 |
| CC(=O)O[C@H]1C=C([C@H]2CO2)C1 | 0.2 |

### C14H19N3O4

| isomer | relative enthalpy (kcal/mol) |
| --- | --- |
| CC(=O)[C@]12CC[C@@]1(C(=O)C[C@H](C)c1cc(N)[nH]n1)COO2 | 0.0 |
| CC(=O)[C@]12CC[C@@]1(C(=O)C[C@@H](C)c1cc(N)[nH]n1)COO2 | 3.2 |
| CC(=O)[C@]12CC[C@]1(C(=O)C[C@@H](C)c1cc(N)[nH]n1)COO2 | 37.4 |